Conformers of CC/C=C/S(C)(=O)=O, computed (gas phase, atoms numbered as in the SMILES, hydrogens last, from a machine-learned potential, ±0.4 kJ/mol)

| conformer | shape | relative energy (kJ/mol) |
| --- | --- | --- |
| 1 | C1-C2-C3-C4 0°; C3-C4-S5-C6 113° | 0.00 |
| 2 | C1-C2-C3-C4 -118°; C3-C4-S5-C6 113° | 1.01 |
| 3 | C1-C2-C3-C4 121°; C3-C4-S5-C6 112° | 1.23 |